**Isomers, computed (isolated molecules, 298.15 K)**

**C13H19ClN4O5 (±4 kJ/mol)**

isomer	ΔH relative to the lowest isomer listed (kJ/mol)
CC(=O)[C@]1(OCn2cc(CCO)nn2)OCCC[C@@H]1/C(Cl)=N\O	190.5
COC(=O)[C@]12CCCC[C@]1(O)CO[C@@H]([C@@H](O)n1nnnc1Cl)C2	0.0

**C4H8ClNO (±1.4 kJ/mol)**

isomer	ΔH relative to the lowest isomer listed (kJ/mol)
C/N=C(\CCl)OC	145.6
NCC[C@H](Cl)C=O	103.5
NC[C@H](Cl)CC=O	96.0
CC(=O)NCCCl	17.3
NC(=O)CCCCl	0.0

**C6H9ClO (±0.8 kJ/mol)**

isomer	ΔH relative to the lowest isomer listed (kJ/mol)
C=C[C@H](Cl)O/C=C/C	0.6
C=C[C@H](Cl)O/C=C\C	0.0

**C12H13ClFN3O2 (±1.2 kJ/mol)**

isomer	ΔH relative to the lowest isomer listed (kJ/mol)
O=C[C@]1(F)CC[C@@H](Cl)[C@@H]1NC(=O)Nc1ccccn1	7.3
O=C[C@]1(F)CC[C@H](Cl)[C@@H]1NC(=O)Nc1ccccn1	6.4
O=C[C@]1(F)CC[C@H](Cl)[C@H]1NC(=O)Nc1ccccn1	3.6
O=C[C@]1(F)CC[C@@H](Cl)[C@H]1NC(=O)Nc1ccccn1	0.0

**C12H12O (±1 kJ/mol)**

isomer	ΔH relative to the lowest isomer listed (kJ/mol)
CC#Cc1cccc(/C=C\CO)c1	9.1
CC#Cc1cccc(/C=C/CO)c1	0.0

**C11H22S (±0.9 kJ/mol)**

isomer	ΔH relative to the lowest isomer listed (kJ/mol)
CC[C@H]1CC[C@@H](SC)[C@H](CC)C1	6.2
CC[C@H]1CC[C@H](SC)[C@H](CC)C1	6.1
CC[C@H]1CC[C@H](SC)[C@@H](CC)C1	1.2
CC[C@H]1CC[C@@H](SC)[C@@H](CC)C1	0.0